## Effects of one substituent, computed (isolated molecules, 298.15 K, machine-learned potential, ±0.5 kcal/mol)

### Bond dissociation enthalpy

substituent,molecule,product,bond dissociation enthalpy (kcal/mol)
dimethylamino,CN(C)c1cnc([N+](=O)[O-])cn1,CN(C)c1cnc([N+](=O)[O-])[c]n1 + [H],108.7
isopropyl,CC(C)c1cnc([N+](=O)[O-])cn1,CC(C)c1cnc([N+](=O)[O-])[c]n1 + [H],108.9
phenyl,O=[N+]([O-])c1cnc(-c2ccccc2)cn1,O=[N+]([O-])c1[c]nc(-c2ccccc2)cn1 + [H],109.0
benzyl,O=[N+]([O-])c1cnc(Cc2ccccc2)cn1,O=[N+]([O-])c1[c]nc(Cc2ccccc2)cn1 + [H],109.3
ethynyl,C#Cc1cnc([N+](=O)[O-])cn1,C#Cc1cnc([N+](=O)[O-])[c]n1 + [H],109.6
amino,Nc1cnc([N+](=O)[O-])cn1,Nc1cnc([N+](=O)[O-])[c]n1 + [H],109.6
methoxycarbonyl,COC(=O)c1cnc([N+](=O)[O-])cn1,COC(=O)c1cnc([N+](=O)[O-])[c]n1 + [H],109.7
methylthio,CSc1cnc([N+](=O)[O-])cn1,CSc1cnc([N+](=O)[O-])[c]n1 + [H],109.8
acetoxy,CC(=O)Oc1cnc([N+](=O)[O-])cn1,CC(=O)Oc1cnc([N+](=O)[O-])[c]n1 + [H],110.4
chloro,O=[N+]([O-])c1cnc(Cl)cn1,O=[N+]([O-])c1[c]nc(Cl)cn1 + [H],110.5
bromo,O=[N+]([O-])c1cnc(Br)cn1,O=[N+]([O-])c1[c]nc(Br)cn1 + [H],110.5
methylsulfonyl,CS(=O)(=O)c1cnc([N+](=O)[O-])cn1,CS(=O)(=O)c1cnc([N+](=O)[O-])[c]n1 + [H],110.9

substituent,molecule,product,bond dissociation enthalpy (kcal/mol)
nitro,O=[N+]([O-])CNS(=O)(=O)CCO,[NH]C[N+](=O)[O-] + O=[S](=O)CCO,73.3
mercapto,O=S(=O)(CCO)NCS,O=[S](=O)CCO + [NH]CS,74.2
vinyl,C=CCNS(=O)(=O)CCO,C=CC[NH] + O=[S](=O)CCO,74.7
carboxy,O=C(O)CNS(=O)(=O)CCO,[NH]CC(=O)O + O=[S](=O)CCO,74.8
trifluoromethyl,O=S(=O)(CCO)NCC(F)(F)F,O=[S](=O)CCO + [NH]CC(F)(F)F,75.2
fluoro,O=S(=O)(CCO)NCF,O=[S](=O)CCO + [NH]CF,75.4
bromo,O=S(=O)(CCO)NCBr,O=[S](=O)CCO + [NH]CBr,75.4
cyclopropyl,O=S(=O)(CCO)NCC1CC1,O=[S](=O)CCO + [NH]CC1CC1,75.9
benzyl,O=S(=O)(CCO)NCCc1ccccc1,O=[S](=O)CCO + [NH]CCc1ccccc1,76.7
acetamido,CC(=O)NCNS(=O)(=O)CCO,CC(=O)NC[NH] + O=[S](=O)CCO,77.1
acetoxy,CC(=O)OCNS(=O)(=O)CCO,CC(=O)OC[NH] + O=[S](=O)CCO,77.4
dimethylamino,CN(C)CNS(=O)(=O)CCO,CN(C)C[NH] + O=[S](=O)CCO,78.0

### Proton affinity

substituent,molecule,product,proton affinity (kcal/mol)
H,CC(=O)OC(=O)CC#N,CC(=[OH+])OC(=O)CC#N,187.3
hydroxy,N#CCC(=O)OC(=O)CO,N#CCC(=O)OC(=[OH+])CO,190.6
4-chlorophenyl,N#CCC(=O)OC(=O)Cc1ccc(Cl)cc1,N#CCC(=O)OC(=[OH+])Cc1ccc(Cl)cc1,190.9
2-thienyl,N#CCC(=O)OC(=O)Cc1cccs1,N#CCC(=O)OC(=[OH+])Cc1cccs1,190.9
dihydroxyboryl,N#CCC(=O)OC(=O)CB(O)O,N#CCC(=O)OC(=[OH+])CB(O)O,195.4
aminomethyl,N#CCC(=O)OC(=O)CCN,N#CCC(=O)OC(=[OH+])CCN,196.2
dimethylphosphino,CP(C)CC(=O)OC(=O)CC#N,CP(C)CC(=[OH+])OC(=O)CC#N,196.4